**Enthalpies of isomers, computed (isolated molecules, 298.15 K)**

**C12H15N3O (±0.011 eV)**

isomer: relative enthalpy (eV)
- CO/C(Cc1ccc(C#N)cc1)=N/CCN: 0.000
- CO/C(Cc1ccc(C#N)cc1)=N\CCN: 0.178

**C10H17NO4 (±0.011 eV)**

- COC(=O)N1CC[C@@H]1[C@](C)(CO)CC=O: 0.000
- COC(=O)N1CC[C@@H]1[C@@](C)(CO)CC=O: 0.033

**C9H14N4O4 (±0.03 eV)**

- NC(=O)Oc1nc2c([nH]1)[C@@H](NO)CC[C@@H]2CO: 0.000
- COC(=O)c1nc(NN(C)CO)cnc1OC: 1.168
- CC(C)(C/C=N/O)c1noc(CO/C=N\O)n1: 3.908

**C13H17N3O (±0.03 eV)**

- NC(=O)[C@@H]1C[C@@H]2CCC[C@H]2c2ccncc2N1: 0.000
- Nc1ncccc1C(=O)N[C@@H]1CC[C@H]2CC[C@H]21: 0.436
- O=C(N[C@@H]1CCN1)c1cccc2c1NCCC2: 0.787
- C=C[C@@H](N/C=C/c1ccc(N)cc1)NC(C)=O: 1.149
- CC(=O)[C@@H]1CC[C@H](C[C@H]2Cc3ncnnc32)C1: 2.862